Conformers, calculated (gas phase, atoms numbered as in the SMILES, hydrogens last, from a machine-learned potential, ±0.1 kcal/mol):

NC(=O)[C@H](n1cnnn1)[C@]12CCCCNC[C@@H]1CSCC2

conformer,shape,relative energy (kcal/mol)
1,H22-N1-C2-O3 2°; N1-C2-C4-N5 -118°; C2-C4-N5-C6 -43°; C2-C4-C10-C11 -51°; C4 on C10 axial; C11 on C10 equatorial; C16 on C17 equatorial,0.00
2,H22-N1-C2-O3 -170°; N1-C2-C4-N5 -124°; C2-C4-N5-C6 -51°; C2-C4-C10-C11 63°; C4 on C10 axial; C11 on C10 equatorial; C16 on C17 equatorial,1.28
3,H22-N1-C2-O3 180°; N1-C2-C4-N5 -119°; C2-C4-N5-C6 -38°; C2-C4-C10-C11 -39°,1.68
4,H22-N1-C2-O3 168°; N1-C2-C4-N5 49°; C2-C4-N5-C6 112°; C2-C4-C10-C11 -56°; C4 on C10 axial; C11 on C10 equatorial; C16 on C17 equatorial; hydrogen bond N1-H···N9 2.12 Å,1.84
5,H22-N1-C2-O3 169°; N1-C2-C4-N5 50°; C2-C4-N5-C6 111°; C2-C4-C10-C11 -54°; hydrogen bond N1-H···N9 2.14 Å,3.42

NC(=O)[C@]1(B(O)O)CC[C@H](Br)C1

conformer,shape,relative energy (kcal/mol)
1,H13-N1-C2-O3 167°; N1-C2-C4-B5 -161°; C2-C4-B5-O6 -16°; C4-B5-O6-H15 5°; C4-B5-O7-H16 177°; hydrogen bond O6-H···O3 1.75 Å,0.00
2,H13-N1-C2-O3 169°; N1-C2-C4-B5 -134°; C2-C4-B5-O6 -117°; C4-B5-O6-H15 179°; C4-B5-O7-H16 -178°,10.53
3,H13-N1-C2-O3 -172°; N1-C2-C4-B5 163°; C2-C4-B5-O6 -81°; C4-B5-O6-H15 175°; C4-B5-O7-H16 -177°,11.63